## Calculated electron affinities of radicals (gas phase, 298.15 K, ±0.5 kcal/mol)

radical: anion; electron affinity (kcal/mol)
- COOC(=O)CC[NH]: COOC(=O)CC[NH-]; 27.1
- COOC(=O)[CH]C(C)C: COOC(=O)[CH-]C(C)C; 43.8
- COOC(=O)[CH]CN: COOC(=O)[CH-]CN; 45.1
- [CH2]C(=O)OOCCOC: [CH2-]C(=O)OOCCOC; 48.3
- COOC(=O)[CH]CCO: COOC(=O)[CH-]CCO; 53.7
- COOC(=O)CCC[O]: COOC(=O)CCC[O-]; 54.9
- COOC(=O)[CH]C(F)F: COOC(=O)[CH-]C(F)F; 64.9
- COOC(=O)[CH]B(O)O: COOC(=O)[CH-]B(O)O; 65.1
- COOC(=O)[CH]C#N: COOC(=O)[CH-]C#N; 70.3
- COOC(=O)[CH]C=O: COOC(=O)[CH-]C=O; 71.4
- COOC(=O)CB([O])O: COOC(=O)CB([O-])O; 84.0